## Computed conformers (isolated molecules, atoms numbered as in the SMILES, hydrogens last, from a machine-learned potential, ±0.1 kcal/mol)

### C=C(N)CNCn1nnnc1Br

conformer: shape, ΔE (kcal/mol)
1: C1-C2-N3-H15 26°; C1-C2-C4-N5 137°; C2-C4-N5-C6 -62°; C4-N5-C6-N7 -57°; N5-C6-N7-N8 -52°, 0.00
2: C1-C2-N3-H15 142°; C1-C2-C4-N5 -127°; C2-C4-N5-C6 61°; C4-N5-C6-N7 -71°; N5-C6-N7-N8 -59°, 0.34
3: C1-C2-N3-H15 160°; C1-C2-C4-N5 138°; C2-C4-N5-C6 -65°; C4-N5-C6-N7 -63°; N5-C6-N7-N8 102°, 1.04
4: C1-C2-N3-H15 18°; C1-C2-C4-N5 -128°; C2-C4-N5-C6 74°; C4-N5-C6-N7 -173°; N5-C6-N7-N8 -89°, 1.50
5: C1-C2-N3-H15 149°; C1-C2-C4-N5 -134°; C2-C4-N5-C6 77°; C4-N5-C6-N7 -83°; N5-C6-N7-N8 -61°, 1.54

### NCC(=O)CC(=O)O

1: H9-N1-C2-C3 -80°; N1-C2-C3-O4 170°; C2-C3-C5-C6 75°; C3-C5-C6-O7 -5°; C5-C6-O8-H15 -180°, 0.00
2: H9-N1-C2-C3 79°; N1-C2-C3-O4 -172°; C2-C3-C5-C6 -76°; C3-C5-C6-O7 12°; C5-C6-O8-H15 -180°, 0.02
3: H9-N1-C2-C3 -46°; N1-C2-C3-O4 10°; C2-C3-C5-C6 79°; C3-C5-C6-O7 -13°; C5-C6-O8-H15 179°, 0.19
4: H9-N1-C2-C3 57°; N1-C2-C3-O4 0°; C2-C3-C5-C6 -178°; C3-C5-C6-O7 176°; C5-C6-O8-H15 2°; hydrogen bond O8-H···O4 1.73 Å, 0.43

### C[S@](=O)C[C@H](N)C(C)(C)C

1: C1-S2-C4-C5 173°; S2-C4-C5-N6 -79°; C4-C5-N6-H17 166°; C4-C5-C7-C8 -68°; hydrogen bond N6-H···O3 2.13 Å, 0.00
2: C1-S2-C4-C5 172°; S2-C4-C5-N6 -75°; C4-C5-N6-H17 -62°; C4-C5-C7-C8 -59°; hydrogen bond N6-H···O3 2.18 Å, 1.60
3: C1-S2-C4-C5 96°; S2-C4-C5-N6 -58°; C4-C5-N6-H17 75°; C4-C5-C7-C8 -58°; hydrogen bond N6-H···O3 2.18 Å, 1.90
4: C1-S2-C4-C5 65°; S2-C4-C5-N6 -98°; C4-C5-N6-H17 171°; C4-C5-C7-C8 58°, 2.18

### O=C/C=C\CO

1: O1-C2-C3-C4 -15°; C3-C4-C5-O6 67°; C4-C5-O6-H12 -72°; hydrogen bond O6-H···O1 1.96 Å, 0.00
2: O1-C2-C3-C4 0°; C3-C4-C5-O6 180°; C4-C5-O6-H12 -179°, 0.72
3: O1-C2-C3-C4 -178°; C3-C4-C5-O6 -127°; C4-C5-O6-H12 63°, 1.36
4: O1-C2-C3-C4 -176°; C3-C4-C5-O6 -143°; C4-C5-O6-H12 -175°, 1.93
5: O1-C2-C3-C4 -180°; C3-C4-C5-O6 0°; C4-C5-O6-H12 180°, 1.95

### CN[C@]1(F)CCC[C@@H](C#Cc2n[nH]c(F)n2)CC1

1: C1-N2-C3-F4 -52°, 0.00
2: C1-N2-C3-F4 53°, 0.24
3: C1-N2-C3-F4 59°, 0.73
4: C1-N2-C3-F4 -60°, 1.10
5: C1-N2-C3-F4 -48°, 1.86

### C[P@](C[Si](C)(C)C)c1nccs1

1: C1-P2-C3-Si4 -177°; P2-C3-Si4-C5 -62°; C1-P2-C8-N9 65°, 0.00
2: C1-P2-C3-Si4 84°; P2-C3-Si4-C5 -177°; C1-P2-C8-N9 -66°, 1.23
3: C1-P2-C3-Si4 -176°; P2-C3-Si4-C5 -58°; C1-P2-C8-N9 -135°, 1.24
4: C1-P2-C3-Si4 87°; P2-C3-Si4-C5 -55°; C1-P2-C8-N9 45°, 1.33
5: C1-P2-C3-Si4 -39°; P2-C3-Si4-C5 -165°; C1-P2-C8-N9 -20°, 1.91